Calculated isomers (isolated molecules, 298.15 K, machine-learned potential, ±0.4 kcal/mol):

C10H12F2N4O5S:

isomer: ΔH relative to the lowest isomer listed (kcal/mol)
COc1cc(N)c(/C(=N\O)S(=O)(=O)NC(F)F)c(C(N)=O)c1: 0.0
COc1cc(N)c(/C(=N/O)S(=O)(=O)NC(F)F)c(C(N)=O)c1: 0.4

C5H10O4:

CCCOC(=O)OCO: 0.0
CC(=O)COCOCO: 27.8
COC(=O)OCCCO: 6.2